Enthalpies of isomers (computed, gas phase, 298.15 K):

**C2HN5O (±1.5 kJ/mol)**

{"isomer": "N#Cn1nnc(O)n1", "delta_h_relative_to_the_lowest_isomer_listed_kj_per_mol": 0.0}
{"isomer": "N#CNc1nnno1", "delta_h_relative_to_the_lowest_isomer_listed_kj_per_mol": 31.6}

**C5H10 (±1 kJ/mol)**

{"isomer": "C1CCCC1 (cyclopentane)", "delta_h_relative_to_the_lowest_isomer_listed_kj_per_mol": 0.0}
{"isomer": "CC=C(C)C", "delta_h_relative_to_the_lowest_isomer_listed_kj_per_mol": 34.3}
{"isomer": "C=C(C)CC", "delta_h_relative_to_the_lowest_isomer_listed_kj_per_mol": 39.2}
{"isomer": "C/C=C/CC", "delta_h_relative_to_the_lowest_isomer_listed_kj_per_mol": 44.2}
{"isomer": "C=CC(C)C", "delta_h_relative_to_the_lowest_isomer_listed_kj_per_mol": 47.4}
{"isomer": "C=CCCC", "delta_h_relative_to_the_lowest_isomer_listed_kj_per_mol": 53.6}
{"isomer": "CC1CCC1 (methylcyclobutane)", "delta_h_relative_to_the_lowest_isomer_listed_kj_per_mol": 69.8}
{"isomer": "CCC1CC1 (ethylcyclopropane)", "delta_h_relative_to_the_lowest_isomer_listed_kj_per_mol": 78.6}

**C7H15N (±0.8 kJ/mol)**

{"isomer": "C[C@@H]1CCC[C@H](C)N1", "delta_h_relative_to_the_lowest_isomer_listed_kj_per_mol": 0.0}
{"isomer": "C[C@@H]1CCC[C@@H](C)N1", "delta_h_relative_to_the_lowest_isomer_listed_kj_per_mol": 14.5}

**C16H17N5O2 (±1.4 kJ/mol)**

{"isomer": "N#C[C@@H]1CCCOC[C@@H]1NC(=O)Nc1ccc2ccncc2n1", "delta_h_relative_to_the_lowest_isomer_listed_kj_per_mol": 0.0}
{"isomer": "N#C[C@@H]1CCCOC[C@H]1NC(=O)Nc1ccc2ccncc2n1", "delta_h_relative_to_the_lowest_isomer_listed_kj_per_mol": 1.8}